Reaction energies, calculated (isolated molecules, 298.15 K, ±3 kJ/mol):

reaction: type | ΔH (kJ/mol)
- COC(=O)C(=O)CCC(=O)c1ccco1 + hydroxylamine, NO ⇌ COC(=O)C(CCC(=O)c1ccco1)=NO + water, O: oxime formation | -57.9
- COC(=O)C(=O)CCC=O + hydrogen, [H][H] ⇌ COC(=O)C(=O)CCCO: hydrogenation of the C=O bond | -70.2
- COC(=O)CCC(=O)C1CO1 + chlorine, ClCl ⇌ COC(=O)CCC(=O)C1(Cl)CO1 + hydrogen chloride, Cl: chlorination of a saturated carbon | -113.1